Electron affinities of radicals, computed (isolated molecules, 298.15 K, ±2 kJ/mol):

radical                           anion                            electron affinity (kJ/mol)
[CH2]C(=O)OCCCCCC=C               C=CCCCCCOC([CH2-])=O             179.7
[CH2]C(=O)OCC=NCF                 [CH2-]C(=O)OCC=NCF               194.2
CC(O)C([O])[Si](C)(C)C            CC(O)C([O-])[Si](C)(C)C          201.7
[CH2]C(=O)NCC(=O)CBr              [CH2-]C(=O)NCC(=O)CBr            209.0
CC(=O)N[CH]C(=O)CBr               CC(=O)N[CH-]C(=O)CBr             214.3
CC([O])C(O)[Si](C)(C)C            CC([O-])C(O)[Si](C)(C)C          252.0
CC(=O)NCC(=O)[CH]Br               CC(=O)NCC(=O)[CH-]Br             253.8
CC(=O)[N]CC(=O)CBr                CC(=O)[N-]CC(=O)CBr              322.0
COC(=O)C1=N[N]C([N+](=O)[O-])=C1  COC(=O)c1cc([N+](=O)[O-])[n-]n1  438.0